**Reaction enthalpies from bond strengths (calculated, gas phase, 298.15 K, bond dissociation enthalpies in kJ/mol, ±2 kJ/mol)**

COCNS(=O)(=O)CC(F)(F)F + N (ammonia) → COCNS(=O)(=O)CN + FC(F)F (fluoroform); broken C-C in COCNS(=O)(=O)CC(F)(F)F 408.2, N-H in N (ammonia) 448.6; formed C-N in COCNS(=O)(=O)CN 379.4, C-H in FC(F)F (fluoroform) 446.1; ΔH 856.8 - 825.5 = 31.3 kJ/mol

FC(F)(F)C1CCCCC1Cc1ccccc1 + C (methane) → CC1CCCCC1Cc1ccccc1 + FC(F)F (fluoroform); broken C-C in FC(F)(F)C1CCCCC1Cc1ccccc1 413.4, C-H in C (methane) 438.0; formed C-C in CC1CCCCC1Cc1ccccc1 369.6, C-H in FC(F)F (fluoroform) 446.1; ΔH 851.4 - 815.7 = 35.7 kJ/mol

C#CCNC + BrBr (bromine) → C#CCNCBr + Br (hydrogen bromide); broken C-H in C#CCNC 392.6, Br-Br in BrBr (bromine) 192.5; formed C-Br in C#CCNCBr 287.1, H-Br in Br (hydrogen bromide) 364.7; ΔH 585.1 - 651.8 = -66.7 kJ/mol